**Geometry, calculated (gas phase, Å, at the energy minimum)**

15
C3H8N2O2
N -1.4256 1.1215 2.3896
H -2.0005 -0.2774 0.9533
H -0.5851 1.4366 2.8556
H 0.4079 -1.6889 -2.7958
H 0.6860 0.5628 -2.1034
N 1.2699 -1.4021 -2.3569
H -1.7723 1.9287 1.8881
H -0.6906 -0.7873 1.9819
H 1.6475 -2.1843 -1.8436
C -0.1021 0.4629 0.3736
H 2.0258 0.0309 -1.0744
O 0.1436 -0.5605 -0.4544
C 1.0871 -0.2685 -1.5311
O 0.4047 1.5520 0.2666
C -1.0963 0.0738 1.4508
SMILES: NCOC(=O)CN

32
C10H13N5O3S
O -2.2488 0.5545 -1.9875
S 3.3368 -0.3583 1.2381
C -1.3719 1.0363 0.2165
C -2.7303 2.6752 -3.7203
O -2.3104 4.5088 -2.5781
H 3.9116 -1.9070 2.9995
C 3.6713 -2.0471 1.9489
H -0.3566 -0.2945 2.1014
H 2.0759 -1.5861 -0.3235
C 1.7980 -0.9828 0.5397
N 0.1303 1.1534 0.1053
N -2.7168 4.8379 -3.9327
N -2.9408 3.7642 -4.5324
N -0.1017 -2.2141 1.2716
H -0.5901 -2.6789 2.0282
H -1.9846 -0.8483 -0.2341
O -1.9865 2.7033 -1.3232
H 0.4690 1.6299 0.9330
H 2.3063 -3.6040 2.6339
N -1.7696 -0.3354 0.6179
H 0.2282 -0.6706 -0.8177
H 2.4911 -3.5505 0.8743
H -1.7331 1.7773 0.9258
H -2.8690 1.6659 -4.0436
C -0.5028 -0.8180 1.1424
C -2.3414 3.1903 -2.5254
C 1.3039 -1.9324 1.6424
C -1.9318 1.3479 -1.1528
C 0.5015 -0.2575 0.1556
H 1.3106 -1.3470 2.5744
C 2.4150 -2.9432 1.7753
H 4.5368 -2.4692 1.4470
SMILES: O=C(Oc1cnno1)[C@H]1N[C@H]2N[C@H]3CCS[C@@H]3[C@@H]2N1